Proton affinities (computed, isolated molecules, 298.15 K, from a machine-learned potential, ±0.5 kcal/mol)

CC(=O)NCNCN:

ion formed,atom,proton affinity (kcal/mol)
CC(=O)NCNC[NH3+],N,236.2
CC(=O)NC[NH2+]CN,N,230.4
CC(=[OH+])NCNCN,O,223.8

C#Cc1ccc(C(=O)O)nc1:

ion formed,atom,proton affinity (kcal/mol)
C#Cc1ccc(C(=O)O)[nH+]c1,N,217.1
C#Cc1ccc(C(O)=[OH+])nc1,O,202.0